## Computed conformers of CSc1cnccc1S (gas phase, atoms numbered as in the SMILES, hydrogens last, ±0.1 kcal/mol)

conformer: shape | ΔE (kcal/mol)
- 1: C1-S2-C3-C4 100°; C7-C8-S9-H16 171° | 0.00
- 2: C1-S2-C3-C4 -100°; C7-C8-S9-H16 4° | 0.84